Calculated vibrations of NCOB(O)[C@]1(C#C/C=N\OCOc2c[nH]cn2)CC[C@H](Cl)NC1, C13H19BClN5O4 (gas phase, harmonic)

Harmonic vibrations (cm^-1): 18, 30, 34, 43, 49, 51, 68, 82, 90, 97, 108, 127, 156, 180, 193, 219, 250, 265, 270, 278, 300, 306, 333, 358, 385, 422, 438, 457, 466, 496, 502, 525, 536, 539, 563, 584, 611, 656, 673, 676, 694, 698, 752, 774, 799, 826, 828, 858, 877, 883, 890, 895, 919, 945, 950, 956, 972, 980, 991, 1014, 1051, 1064, 1070, 1085, 1103, 1127, 1136, 1152, 1158, 1163, 1171, 1188, 1218, 1229, 1249, 1265, 1268, 1286, 1305, 1307, 1336, 1340, 1345, 1347, 1357, 1363, 1381, 1387, 1407, 1418, 1435, 1471, 1484, 1491, 1494, 1499, 1500, 1513, 1526, 1530, 1621, 1637, 1667, 2282, 2977, 3017, 3027, 3057, 3082, 3096, 3102, 3103, 3114, 3144, 3179, 3195, 3264, 3292, 3501, 3521, 3532, 3589, 3656
Zero-point energy: 215.6 kcal/mol
Entropy at 298.15 K (vibrations below 60 cm^-1 counted as 60): 679.9 J/(mol K)
Rotational constants (GHz): 0.397, 0.111, 0.095